## Reaction enthalpies from bond strengths (calculated, isolated molecules, 298.15 K, bond dissociation enthalpies in kJ/mol, ±1.9 kJ/mol)

N#CCCN=O + Cl → O=NCCCl + C#N: ΔH 55.4 kJ/mol
  broken: C-C in N#CCCN=O 495.3, Cl-H in Cl 431.1
  formed: C-Cl in O=NCCCl 342.7, C-H in C#N 528.3

NC(=O)CCN=O + S → NS + O=CCCN=O: ΔH 142.9 kJ/mol
  broken: N-C in NC(=O)CCN=O 418.5, S-H in S 380.5
  formed: N-S in NS 278.6, C-H in O=CCCN=O 377.5